Relaxed molecules, computed positions (Å). Atoms in the order of the SMILES, hydrogens last

atom x y z
C1 -1.521 1.939 -1.612
C2 -0.203 1.326 -2.005
O3 0.219 1.401 -3.143
C4 0.591 0.605 -0.982
C5 0.190 0.393 0.275
C6 0.990 -0.379 1.280
O7 1.061 0.323 2.487
C8 0.366 -1.756 1.555
N9 0.149 -2.537 0.479
O10 0.131 -2.093 2.700
H11 -2.229 1.158 -1.335
H12 -1.404 2.597 -0.752
H13 -1.913 2.499 -2.455
H14 1.553 0.246 -1.330
H15 -0.760 0.771 0.635
H16 1.994 -0.558 0.878
H17 0.785 -0.312 3.166
H18 -0.261 -3.442 0.614
H19 0.261 -2.178 -0.451

Bonds of each atom but hydrogen, with their lengths:
C1: C2 1.506, H11 1.090, H12 1.089, H13 1.085
C2: C1 1.506, O3 1.216, C4 1.482
O3: C2 1.216
C4: C2 1.482, C5 1.336, H14 1.084
C5: C4 1.336, C6 1.499, H15 1.084
C6: C5 1.499, O7 1.398, C8 1.537, H16 1.096
O7: C6 1.398, H17 0.970
C8: C6 1.537, N9 1.347, O10 1.216
N9: C8 1.347, H18 1.003, H19 1.003
O10: C8 1.216

Double bonds: C2=O3, C4=C5, C8=O10

SMILES: CC(=O)/C=C/[C@@H](O)C(N)=O

atom x y z
C1 3.394 1.913 1.726
C2 2.439 1.780 0.812
C3 1.942 0.460 0.330
F4 2.511 -0.567 1.030
O5 0.549 0.419 0.547
C6 -0.140 -0.473 -0.218
O7 0.364 -1.154 -1.066
C8 -1.597 -0.459 0.149
C9 -2.368 -1.504 -0.599
C10 -3.050 -1.193 -1.849
O11 -3.782 -1.309 -0.622
H12 3.729 2.890 2.036
H13 3.854 1.048 2.181
H14 1.974 2.640 0.349
H15 2.147 0.281 -0.725
H16 -2.000 0.533 -0.063
H17 -1.682 -0.605 1.226
H18 -2.061 -2.529 -0.432
H19 -3.233 -1.981 -2.565
H20 -2.989 -0.188 -2.248

Bonds of each atom but hydrogen, with their lengths:
C1: C2 1.329, H12 1.078, H13 1.080
C2: C1 1.329, C3 1.491, H14 1.082
C3: C2 1.491, F4 1.367, O5 1.410, H15 1.090
F4: C3 1.367
O5: C3 1.410, C6 1.362
C6: O5 1.362, O7 1.199, C8 1.503
O7: C6 1.199
C8: C6 1.503, C9 1.499, H16 1.092, H17 1.090
C9: C8 1.499, C10 1.458, O11 1.428, H18 1.083
C10: C9 1.458, O11 1.433, H19 1.080, H20 1.083
O11: C9 1.428, C10 1.433

Double bonds: C1=C2, C6=O7

SMILES: C=C[C@@H](F)OC(=O)C[C@@H]1CO1

atom x y z
C1 -1.864 1.913 -1.009
C2 -0.559 1.606 -0.265
C3 -0.557 2.356 1.050
O4 -0.401 1.846 2.130
C5 -0.385 0.139 -0.046
C6 0.624 -0.574 -0.536
S7 0.680 -2.311 -0.293
C8 1.973 -2.514 0.892
O9 -0.547 -2.725 0.321
O10 1.114 -2.903 -1.525
H11 -1.999 2.988 -1.123
H12 -2.717 1.515 -0.461
H13 -1.851 1.459 -1.997
H14 0.278 2.001 -0.849
H15 -0.727 3.445 0.956
H16 -1.146 -0.372 0.534
H17 1.429 -0.164 -1.132
H18 1.684 -2.023 1.817
H19 2.893 -2.098 0.491
H20 2.078 -3.586 1.041

Bonds of each atom but hydrogen, with their lengths:
C1: C2 1.533, H11 1.089, H12 1.089, H13 1.087
C2: C1 1.533, C3 1.514, C5 1.493, H14 1.094
C3: C2 1.514, O4 1.205, H15 1.106
O4: C3 1.205
C5: C2 1.493, C6 1.329, H16 1.085
C6: C5 1.329, S7 1.755, H17 1.082
S7: C6 1.755, C8 1.766, O9 1.433, O10 1.434
C8: S7 1.766, H18 1.086, H19 1.086, H20 1.087
O9: S7 1.433
O10: S7 1.434

Double bonds: C3=O4, C5=C6, S7=O9, S7=O10

SMILES: C[C@@H](C=O)/C=C/S(C)(=O)=O

atom x y z
C1 -1.294 1.860 -2.241
C2 -1.280 0.627 -1.459
C3 -1.291 -0.396 -0.821
C4 -1.240 -1.605 -0.013
S5 -0.973 -1.274 1.760
C6 0.402 -0.117 1.670
C7 1.680 -0.744 1.115
C8 2.774 0.226 1.093
N9 3.618 1.017 1.090
H10 -2.275 2.020 -2.685
H11 -0.557 1.818 -3.041
H12 -1.064 2.716 -1.610
H13 -2.189 -2.138 -0.049
H14 -0.472 -2.282 -0.384
H15 0.559 0.221 2.693
H16 0.108 0.742 1.068
H17 1.517 -1.093 0.094
H18 1.973 -1.601 1.718

Bonds of each atom but hydrogen, with their lengths:
C1: C2 1.460, H10 1.089, H11 1.089, H12 1.088
C2: C1 1.460, C3 1.206
C3: C2 1.206, C4 1.455
C4: C3 1.455, S5 1.823, H13 1.089, H14 1.089
S5: C4 1.823, C6 1.799
C6: S5 1.799, C7 1.528, H15 1.089, H16 1.089
C7: C6 1.528, C8 1.462, H17 1.091, H18 1.088
C8: C7 1.462, N9 1.157
N9: C8 1.157

Triple bonds: C2#C3, C8#N9

SMILES: CC#CCSCCC#N